Relaxed molecules: computed positions (Å); atoms in the order of the SMILES, hydrogens last

## O=C/C(CC(F)(F)F)=N\O

Double bonds: O1=C2, C3=N9

atom x y z
O1 2.257 0.582 -0.675
C2 1.751 -0.252 0.040
C3 0.348 -0.099 0.523
C4 -0.502 0.984 -0.067
C5 -1.230 0.522 -1.307
F6 -2.101 -0.455 -1.036
F7 -1.917 1.529 -1.853
F8 -0.390 0.055 -2.236
N9 -0.187 -0.821 1.439
O10 0.674 -1.792 1.929
H11 2.296 -1.141 0.370
H12 -1.253 1.306 0.650
H13 0.124 1.826 -0.353
H14 0.128 -2.243 2.578

## COC(=O)COC(=S)Cc1ccc(OC)cc1

Double bonds: C3=O4, C7=S8
Aromatic bonds: C10:C11, C10:C17, C11:C12, C12:C13, C13:C16, C16:C17

atom x y z
C1 2.314 -0.026 1.224
O2 1.784 -0.851 0.180
C3 2.678 -1.629 -0.425
O4 3.833 -1.739 -0.111
C5 2.066 -2.432 -1.557
O6 0.772 -1.979 -1.924
C7 0.681 -0.815 -2.576
S8 1.936 0.045 -3.157
C9 -0.756 -0.372 -2.620
C10 -1.095 0.281 -1.300
C11 -0.750 1.615 -1.067
C12 -0.986 2.206 0.160
C13 -1.573 1.467 1.190
O14 -1.761 2.134 2.362
C15 -2.364 1.412 3.418
C16 -1.924 0.139 0.975
C17 -1.677 -0.441 -0.269
H18 2.743 -0.641 2.010
H19 1.470 0.548 1.590
H20 3.082 0.631 0.822
H21 2.751 -2.400 -2.401
H22 1.931 -3.457 -1.222
H23 -0.883 0.327 -3.443
H24 -1.391 -1.244 -2.782
H25 -0.280 2.189 -1.856
H26 -0.728 3.239 0.346
H27 -2.434 2.103 4.251
H28 -3.364 1.071 3.143
H29 -1.756 0.553 3.708
H30 -2.379 -0.453 1.753
H31 -1.937 -1.480 -0.426

## C=C[C@@H]1C(=O)NC(=O)[C@@H]1O

Double bonds: C1=C2, C4=O5, C7=O8

atom x y z
C1 1.130 1.641 -1.337
C2 1.179 0.369 -0.951
C3 -0.015 -0.526 -0.729
C4 -1.297 0.288 -0.622
O5 -1.923 0.807 -1.507
N6 -1.617 0.381 0.730
C7 -0.784 -0.352 1.541
O8 -0.711 -0.314 2.744
C9 0.037 -1.248 0.629
O10 1.324 -1.464 1.130
H11 0.197 2.151 -1.534
H12 2.043 2.200 -1.481
H13 2.132 -0.109 -0.772
H14 -0.104 -1.229 -1.555
H15 -2.343 0.989 1.076
H16 -0.513 -2.194 0.550
H17 1.264 -1.393 2.089